Calculated electron affinities of radicals (isolated molecules, 298.15 K, machine-learned potential, ±0.02 eV):

| radical | anion | electron affinity (eV) |
| --- | --- | --- |
| CC(C)(C)C=C[CH]C(N)=O | CC(C)(C)C=C[CH-]C(N)=O | 1.525 |
| [O]Cc1c[nH]c(CO)n1 | [O-]Cc1c[nH]c(CO)n1 | 2.042 |
| [CH2]C(=O)c1coc(NC(C)=O)n1 | [CH2-]C(=O)c1coc(NC(C)=O)n1 | 2.274 |
| [CH2]C(=O)Nc1nc(C(C)=O)co1 | [CH2-]C(=O)Nc1nc(C(C)=O)co1 | 2.301 |
| [O]Cc1nc(CO)c[nH]1 | [O-]Cc1nc(CO)c[nH]1 | 2.709 |
| CC(C)(C)C=CCC([NH])=O | CC(C)(C)C=CCC([NH-])=O | 2.924 |
| OCC1=C[N]C(CO)=N1 | OCc1c[n-]c(CO)n1 | 2.976 |
| CC(=O)[N]c1nc(C(C)=O)co1 | CC(=O)[N-]c1nc(C(C)=O)co1 | 3.188 |
| C#Cc1ccccc1C([O])=O | C#Cc1ccccc1C(=O)[O-] | 3.587 |
| [C]#Cc1ccccc1C(=O)O | [C-]#Cc1ccccc1C(=O)O | 4.117 |